Conformers, calculated (gas phase, atoms numbered as in the SMILES, hydrogens last, ±0.4 kJ/mol)

NCCCN=O

conformer: shape | energy above the lowest (kJ/mol)
- 1: H7-N1-C2-C3 -79°; N1-C2-C3-C4 56°; C2-C3-C4-N5 62°; C3-C4-N5-O6 -105° | 0.0
- 2: H7-N1-C2-C3 -171°; N1-C2-C3-C4 63°; C2-C3-C4-N5 -172°; C3-C4-N5-O6 -121° | 0.2
- 3: H7-N1-C2-C3 169°; N1-C2-C3-C4 -65°; C2-C3-C4-N5 -71°; C3-C4-N5-O6 -134° | 1.0
- 4: H7-N1-C2-C3 -67°; N1-C2-C3-C4 -177°; C2-C3-C4-N5 -67°; C3-C4-N5-O6 127° | 2.1
- 5: H7-N1-C2-C3 58°; N1-C2-C3-C4 180°; C2-C3-C4-N5 -180°; C3-C4-N5-O6 0° | 3.7

NC(=O)c1cc(C#C[C@H]2CC[C@H]2OC(F)(F)F)c2[nH]nnc2c1

- 1: H24-N1-C2-O3 -9°; N1-C2-C4-C5 -163°; C11-C12-O13-C14 -87°; C12-O13-C14-F15 56° | 0.0
- 2: H24-N1-C2-O3 9°; N1-C2-C4-C5 163°; C11-C12-O13-C14 -173°; C12-O13-C14-F15 -61° | 0.3
- 3: H24-N1-C2-O3 -10°; N1-C2-C4-C5 21°; C11-C12-O13-C14 -86°; C12-O13-C14-F15 -65° | 3.9
- 4: H24-N1-C2-O3 10°; N1-C2-C4-C5 -21°; C11-C12-O13-C14 -173°; C12-O13-C14-F15 -180° | 4.6
- 5: H24-N1-C2-O3 159°; N1-C2-C4-C5 161°; C11-C12-O13-C14 -170°; C12-O13-C14-F15 -175° | 7.8

N#Cc1ccc(CB[SiH3])cc1

- 1: C5-C6-C7-B8 -83°; C6-C7-B8-Si9 -88° | 0.0
- 2: C5-C6-C7-B8 -84°; C6-C7-B8-Si9 -90° | 0.0
- 3: C5-C6-C7-B8 -88°; C6-C7-B8-Si9 -1° | 4.6
- 4: C5-C6-C7-B8 -89°; C6-C7-B8-Si9 -1° | 5.0